**Calculated electron affinities of radicals (isolated molecules, 298.15 K, ±0.5 kcal/mol)**

radical: anion, electron affinity (kcal/mol)
COC(=O)C=CC(O)[S]: COC(=O)C=CC(O)[S-], 66.1
[CH2]C(=O)CC(N)(C#N)CO: [CH2-]C(=O)CC(N)(C#N)CO, 67.3
CC(=O)[CH]C(N)(C#N)CO: CC(=O)[CH-]C(N)(C#N)CO, 62.6
CC(=O)CC([NH])(C#N)CO: CC(=O)CC([NH-])(C#N)CO, 56.2
CC(=O)CC(N)(C#N)C[O]: CC(=O)CC(N)(C#N)C[O-], 67.8
[C]#CCCCl: [C-]#CCCCl, 74.1
C=CC[N]c1cccc(C)c1: C=CC[N-]c1cccc(C)c1, 40.1
[O]C(=O)C([SiH3])NC(F)F: O=C([O-])C([SiH3])NC(F)F, 96.3
O=C(O)[C]([SiH3])NC(F)F: O=C(O)[C-]([SiH3])NC(F)F, 51.4
O=C(O)C([SiH3])[N]C(F)F: O=C(O)C([SiH3])[N-]C(F)F, 74.6
CN(C)C[N]C(=O)C(N)B(O)O: CN(C)C[N-]C(=O)C(N)B(O)O, 83.0
CN(C)CNC(=O)[C](N)B(O)O: CN(C)CNC(=O)[C-](N)B(O)O, 38.5
CN(C)CNC(=O)C(N)B([O])O: CN(C)CNC(=O)C(N)B([O-])O, 79.7